Calculated enthalpies of homolysis (gas phase, 298.15 K, ±1.9 kJ/mol)

CS(=O)C=CC#N:

bond	radicals formed	enthalpy of homolysis (kJ/mol)
C-S	methyl radical, [CH3] + N#CC=C[S]=O	214
C-S	C[S]=O + [CH]=CC#N	275
C-H	[CH2]S(=O)C=CC#N + hydrogen atom, [H]	430
C-H	CS(=O)C=[C]C#N + hydrogen atom, [H]	448
C-H	CS(=O)[C]=CC#N + hydrogen atom, [H]	466
C-C	[CH]=CS(C)=O + [C]#N	544

N#CC=CC(F)(F)F:

bond	radicals formed	enthalpy of homolysis (kJ/mol)
C-H	N#C[C]=CC(F)(F)F + hydrogen atom, [H]	454
C-C	[CH]=CC#N + F[C](F)F	454
C-F	N#CC=C[C](F)F + fluorine atom, [F]	460
C-H	N#CC=[C]C(F)(F)F + hydrogen atom, [H]	485
C-C	[C]#N + [CH]=CC(F)(F)F	545

N#CC=CCCl:

bond	radicals formed	enthalpy of homolysis (kJ/mol)
C-Cl	[CH2]C=CC#N + chlorine atom, [Cl]	275
C-H	N#CC=C[CH]Cl + hydrogen atom, [H]	340
C-C	[CH]=CC#N + [CH2]Cl	424
C-H	N#C[C]=CCCl + hydrogen atom, [H]	450
C-H	N#CC=[C]CCl + hydrogen atom, [H]	461
C-C	[C]#N + [CH]=CCCl	552

C#CC=CC(C)=O:

bond	radicals formed	enthalpy of homolysis (kJ/mol)
C-C	C#CC=C[C]=O + methyl radical, [CH3]	354
C-H	C#CC=CC([CH2])=O + hydrogen atom, [H]	405
C-C	[CH]=CC#C + acetyl radical, C[C]=O	408
C-H	C#C[C]=CC(C)=O + hydrogen atom, [H]	418
C-H	C#CC=[C]C(C)=O + hydrogen atom, [H]	470
C-H	[C]#CC=CC(C)=O + hydrogen atom, [H]	552
C-C	[C]#C + [CH]=CC(C)=O	575

C#CCC(=O)C=C:

bond	radicals formed	enthalpy of homolysis (kJ/mol)
C-C	C#C[CH2] + C=C[C]=O	296
C-H	C#C[CH]C(=O)C=C + hydrogen atom, [H]	349
C-C	C#CC[C]=O + vinyl radical, [CH]=C	401
C-H	C#CCC(=O)[C]=C + hydrogen atom, [H]	451
C-H	[CH]=CC(=O)CC#C + hydrogen atom, [H]	464
C-C	[C]#C + [CH2]C(=O)C=C	493
C-H	[C]#CCC(=O)C=C + hydrogen atom, [H]	559

C#CCC(=O)C=CCF:

bond	radicals formed	enthalpy of homolysis (kJ/mol)
C-C	C#C[CH2] + O=[C]C=CCF	299
C-H	C#CCC(=O)C=C[CH]F + hydrogen atom, [H]	337
C-H	C#C[CH]C(=O)C=CCF + hydrogen atom, [H]	355
C-F	C#CCC(=O)C=C[CH2] + fluorine atom, [F]	392
C-C	C#CC[C]=O + [CH]=CCF	410
C-C	[CH]=CC(=O)CC#C + [CH2]F	431
C-H	C#CCC(=O)C=[C]CF + hydrogen atom, [H]	461
C-H	C#CCC(=O)[C]=CCF + hydrogen atom, [H]	462
C-C	[C]#C + [CH2]C(=O)C=CCF	490
C-H	[C]#CCC(=O)C=CCF + hydrogen atom, [H]	559

C#CCC=CC(=O)CN:

bond	radicals formed	enthalpy of homolysis (kJ/mol)
C-H	C#CCC=CC(=O)[CH]N + hydrogen atom, [H]	318
C-H	C#C[CH]C=CC(=O)CN + hydrogen atom, [H]	323
C-C	C#CCC=C[C]=O + [CH2]N	323
C-N	C#CCC=CC([CH2])=O + amino radical, [NH2]	336
C-C	C#C[CH2] + [CH]=CC(=O)CN	376
C-C	[CH]=CCC#C + NC[C]=O	407
N-H	C#CCC=CC(=O)C[NH] + hydrogen atom, [H]	419
C-C	[C]#C + [CH2]C=CC(=O)CN	450
C-H	C#CC[C]=CC(=O)CN + hydrogen atom, [H]	457
C-H	C#CCC=[C]C(=O)CN + hydrogen atom, [H]	463
C-H	[C]#CCC=CC(=O)CN + hydrogen atom, [H]	559

C#CCC=CC(=O)CO:

bond	radicals formed	enthalpy of homolysis (kJ/mol)
C-H	C#C[CH]C=CC(=O)CO + hydrogen atom, [H]	323
C-H	C#CCC=CC(=O)[CH]O + hydrogen atom, [H]	334
C-C	C#CCC=C[C]=O + [CH2]O	346
C-O	C#CCC=CC([CH2])=O + hydroxyl radical, [OH]	377
C-C	C#C[CH2] + [CH]=CC(=O)CO	379
C-C	[CH]=CCC#C + O=[C]CO	421
C-C	[C]#C + [CH2]C=CC(=O)CO	450
O-H	C#CCC=CC(=O)C[O] + hydrogen atom, [H]	454
C-H	C#CC[C]=CC(=O)CO + hydrogen atom, [H]	459
C-H	C#CCC=[C]C(=O)CO + hydrogen atom, [H]	466
C-H	[C]#CCC=CC(=O)CO + hydrogen atom, [H]	559